# Computed torsional energies (isolated molecules, the rest relaxed at each angle, atoms numbered as in the SMILES, hydrogens last, ±0.004 eV)

## C=C=CC(F)(F)F

C2-C3-C4-F5 angle (degrees): torsional energy (eV)
- -165: 0.049
- -150: 0.026
- -135: 0.007
- -120: 0.000
- -105: 0.008
- -90: 0.028
- -75: 0.050
- -60: 0.060
- -45: 0.049
- -30: 0.027
- -15: 0.007
- 0: 0.000
- 15: 0.007
- 30: 0.027
- 45: 0.049
- 60: 0.060
- 75: 0.050
- 90: 0.028
- 105: 0.008
- 120: 0.000
- 135: 0.007
- 150: 0.026
- 165: 0.049
- 180: 0.060

## CC(C)[C@H]1C=C[C@@H](c2ccco2)C=C1

C1-C2-C4-C5 angle (degrees): torsional energy (eV)
- -165: 0.051
- -150: 0.210
- -135: 0.309
- -120: 0.280
- -105: 0.190
- -90: 0.124
- -75: 0.037
- -60: 0.008
- -45: 0.000
- -30: 0.120
- -15: 0.198
- 0: 0.215
- 15: 0.167
- 30: 0.108
- 45: 0.072
- 60: 0.024
- 75: 0.053
- 90: 0.114
- 105: 0.173
- 120: 0.169
- 135: 0.100
- 150: 0.061
- 165: 0.013
- 180: 0.021